**Conformers, calculated (isolated molecules, atoms numbered as in the SMILES, hydrogens last, ±0.4 kJ/mol)**

**FCC[C@@H](Cl)C(F)F**

| conformer | shape | ΔE (kJ/mol) |
| --- | --- | --- |
| 1 | F1-C2-C3-C4 59°; C2-C3-C4-Cl5 66°; C3-C4-C6-F7 -52° | 0.00 |
| 2 | F1-C2-C3-C4 -65°; C2-C3-C4-Cl5 -57°; C3-C4-C6-F7 171° | 4.13 |
| 3 | F1-C2-C3-C4 61°; C2-C3-C4-Cl5 68°; C3-C4-C6-F7 -180° | 5.23 |
| 4 | F1-C2-C3-C4 168°; C2-C3-C4-Cl5 -62°; C3-C4-C6-F7 -60° | 10.22 |
| 5 | F1-C2-C3-C4 -169°; C2-C3-C4-Cl5 177°; C3-C4-C6-F7 73° | 10.60 |

**FCC[C@@H](Cl)C1CCC1**

| conformer | shape | ΔE (kJ/mol) |
| --- | --- | --- |
| 1 | F1-C2-C3-C4 62°; C2-C3-C4-Cl5 65°; C3-C4-C6-C7 69° | 0.00 |
| 2 | F1-C2-C3-C4 62°; C2-C3-C4-Cl5 65°; C3-C4-C6-C7 -65° | 2.64 |
| 3 | F1-C2-C3-C4 -58°; C2-C3-C4-Cl5 174°; C3-C4-C6-C7 76° | 6.74 |
| 4 | F1-C2-C3-C4 174°; C2-C3-C4-Cl5 62°; C3-C4-C6-C7 -65° | 7.04 |
| 5 | F1-C2-C3-C4 62°; C2-C3-C4-Cl5 68°; C3-C4-C6-C7 -49° | 7.36 |

**FCC[C@@H](Cl)c1ccccc1**

| conformer | shape | ΔE (kJ/mol) |
| --- | --- | --- |
| 1 | F1-C2-C3-C4 -60°; C2-C3-C4-Cl5 177°; C3-C4-C6-C7 -67° | 0.00 |
| 2 | F1-C2-C3-C4 61°; C2-C3-C4-Cl5 63°; C3-C4-C6-C7 114° | 0.16 |
| 3 | F1-C2-C3-C4 175°; C2-C3-C4-Cl5 64°; C3-C4-C6-C7 -57° | 5.65 |
| 4 | F1-C2-C3-C4 -177°; C2-C3-C4-Cl5 177°; C3-C4-C6-C7 121° | 6.40 |
| 5 | F1-C2-C3-C4 71°; C2-C3-C4-Cl5 169°; C3-C4-C6-C7 125° | 10.74 |

**FCC[C@@H]([SiH3])Cl**

| conformer | shape | ΔE (kJ/mol) |
| --- | --- | --- |
| 1 | F1-C2-C3-C4 -62°; C2-C3-C4-Si5 175° | 0.00 |
| 2 | F1-C2-C3-C4 66°; C2-C3-C4-Si5 -55° | 2.11 |
| 3 | F1-C2-C3-C4 -176°; C2-C3-C4-Si5 177° | 4.86 |
| 4 | F1-C2-C3-C4 -69°; C2-C3-C4-Si5 62° | 6.43 |
| 5 | F1-C2-C3-C4 176°; C2-C3-C4-Si5 70° | 10.65 |

**FCCC[C@@H](Cl)C1CC1**

| conformer | shape | ΔE (kJ/mol) |
| --- | --- | --- |
| 1 | F1-C2-C3-C4 55°; C2-C3-C4-C5 52°; C3-C4-C5-Cl6 56°; C4-C5-C7-C8 87° | 0.00 |
| 2 | F1-C2-C3-C4 61°; C2-C3-C4-C5 174°; C3-C4-C5-Cl6 62°; C4-C5-C7-C8 157° | 2.94 |
| 3 | F1-C2-C3-C4 -65°; C2-C3-C4-C5 78°; C3-C4-C5-Cl6 65°; C4-C5-C7-C8 88° | 4.06 |
| 4 | F1-C2-C3-C4 63°; C2-C3-C4-C5 -177°; C3-C4-C5-Cl6 174°; C4-C5-C7-C8 163° | 4.51 |
| 5 | F1-C2-C3-C4 -62°; C2-C3-C4-C5 -179°; C3-C4-C5-Cl6 -65°; C4-C5-C7-C8 153° | 5.24 |

**FCCC[C@@H](Cl)Cc1ccccc1**

| conformer | shape | ΔE (kJ/mol) |
| --- | --- | --- |
| 1 | F1-C2-C3-C4 -63°; C2-C3-C4-C5 178°; C3-C4-C5-Cl6 63°; C4-C5-C7-C8 66°; C5-C7-C8-C9 -104° | 0.00 |
| 2 | F1-C2-C3-C4 55°; C2-C3-C4-C5 53°; C3-C4-C5-Cl6 56°; C4-C5-C7-C8 64°; C5-C7-C8-C9 -106° | 0.77 |
| 3 | F1-C2-C3-C4 54°; C2-C3-C4-C5 52°; C3-C4-C5-Cl6 56°; C4-C5-C7-C8 171°; C5-C7-C8-C9 101° | 1.28 |
| 4 | F1-C2-C3-C4 -63°; C2-C3-C4-C5 175°; C3-C4-C5-Cl6 62°; C4-C5-C7-C8 172°; C5-C7-C8-C9 -79° | 1.62 |
| 5 | F1-C2-C3-C4 -61°; C2-C3-C4-C5 177°; C3-C4-C5-Cl6 64°; C4-C5-C7-C8 -55°; C5-C7-C8-C9 92° | 2.17 |